# Computed isomers (isolated molecules, 298.15 K)

## C12H10N2O2 (±0.7 kcal/mol)

isomer	ΔH relative to the lowest isomer listed (kcal/mol)
O=[N+]([O-])c1ncccc1Cc1ccccc1	72.7
O=C(O)c1ncc(Cc2ccccc2)cn1	0.0

## C15H26ClNO (±0.3 kcal/mol)

isomer	ΔH relative to the lowest isomer listed (kcal/mol)
CC(C)[C@H]1CC[C@H]1C(=O)[C@@]1(N(C)C)CCC[C@H]1Cl	4.2
CC(C)[C@H]1CC[C@H]1C(=O)[C@@]1(N(C)C)CCC[C@@H]1Cl	4.1
CC(C)[C@H]1CC[C@H]1C(=O)[C@]1(N(C)C)CCC[C@H]1Cl	3.5
CC(C)[C@H]1CC[C@@H]1C(=O)[C@]1(N(C)C)CCC[C@H]1Cl	0.0

## C9H12BrN3O (±0.6 kcal/mol)

isomer	ΔH relative to the lowest isomer listed (kcal/mol)
O[C@H](c1cnncc1Br)N1CCCC1	59.9
CC(=O)Nc1cnc(Br)cc1N(C)C	22.1
CC(=O)NC[C@H](C)c1cnc(Br)nc1	14.0
Nc1ccc([C@H](N)C(=O)NCBr)cc1	7.1
O=C(Nc1ncc[nH]1)[C@H]1CC[C@H](Br)C1	1.7
CC(C)(C)c1cc(C(N)=O)nc(Br)n1	0.0

## C10H14N2O2Si (±0.2 kcal/mol)

isomer	ΔH relative to the lowest isomer listed (kcal/mol)
CN(/C=C\[SiH3])Cc1ccc([N+](=O)[O-])cc1	3.9
CN(/C=C/[SiH3])Cc1ccc([N+](=O)[O-])cc1	0.0

## C17H33N3O3 (±0.3 kcal/mol)

isomer	ΔH relative to the lowest isomer listed (kcal/mol)
CO[C@H]1C[C@H](NCC(C)(C)C(C)=O)C[C@@H](/C=N/O)[C@@H](N(C)C)C1	1.6
CO[C@H]1C[C@H](NCC(C)(C)C(C)=O)C[C@@H](/C=N\O)[C@@H](N(C)C)C1	1.1
CO[C@H]1C[C@H](NCC(C)(C)C(C)=O)C[C@H](/C=N\O)[C@@H](N(C)C)C1	0.6
CO[C@H]1C[C@H](NCC(C)(C)C(C)=O)C[C@@H](/C=N\O)[C@H](N(C)C)C1	0.0

## C6H13Cl (±0.3 kcal/mol)

isomer	ΔH relative to the lowest isomer listed (kcal/mol)
CC(C)(C)CCCl	2.7
C[C@H](Cl)C(C)(C)C	0.0

## C9H17NO (±0.2 kcal/mol)

isomer	ΔH relative to the lowest isomer listed (kcal/mol)
C=CO[C@H](/C=C\CN)C(C)C	1.8
C=CO[C@H](/C=C/CN)C(C)C	0.0

## C4H6S (±0.2 kcal/mol)

isomer	ΔH relative to the lowest isomer listed (kcal/mol)
CSC1C=C1	40.5
CSC1=CC1	36.5
C#CCSC	21.9
C=C=CSC	18.6
C=C=CCS	18.0
CC#CSC	18.0
CC=C=CS	17.1
S[C@H]1C=CC1	15.0
SC1=CCC1	12.3
C=C[C@H]1CS1	4.9
C=CC(=C)S	3.1
C=CC(C)=S	0.0